Calculated conformers (gas phase, atoms numbered as in the SMILES, hydrogens last, ±0.1 kcal/mol)

**N#C/C=C/[C@@H]1CCCS[C@H]1C(F)(F)C#N**

conformer: shape | relative energy (kcal/mol)
- 1: C3-C4-C5-C6 -108°; S9-C10-C11-F12 -179°; C4 on C5 axial; C11 on C10 axial | 0.00
- 2: C3-C4-C5-C6 -111°; S9-C10-C11-F12 -169°; C4 on C5 equatorial; C11 on C10 equatorial | 1.21
- 3: C3-C4-C5-C6 -113°; S9-C10-C11-F12 -175° | 2.02
- 4: C3-C4-C5-C6 15°; S9-C10-C11-F12 -166°; C4 on C5 equatorial; C11 on C10 equatorial | 2.53
- 5: C3-C4-C5-C6 -120°; S9-C10-C11-F12 -59° | 3.46

**N#C/C=C\[C@@H]1CCCS[C@@H]1C(F)(F)C#N**

- 1: C3-C4-C5-C6 -90°; S9-C10-C11-F12 -177°; C4 on C5 axial; C11 on C10 equatorial | 0.00
- 2: C3-C4-C5-C6 -87°; S9-C10-C11-F12 -59°; C4 on C5 axial; C11 on C10 equatorial | 0.17
- 3: C3-C4-C5-C6 -129°; S9-C10-C11-F12 -68°; C4 on C5 equatorial; C11 on C10 axial | 0.29
- 4: C3-C4-C5-C6 -133°; S9-C10-C11-F12 176°; C4 on C5 equatorial; C11 on C10 axial | 0.71
- 5: C3-C4-C5-C6 -138°; S9-C10-C11-F12 51°; C4 on C5 equatorial; C11 on C10 axial | 1.42

**N#C/C=C/[C@@H]1CN[C@@H]2CCCCC[C@@H]2C1**

- 1: C3-C4-C5-C6 -121°; C4 on C5 equatorial; C9 on C8 axial; C13 on C14 equatorial | 0.00
- 2: C3-C4-C5-C6 123°; C4 on C5 equatorial; C9 on C8 axial; C13 on C14 equatorial | 0.25
- 3: C3-C4-C5-C6 -127° | 0.26
- 4: C3-C4-C5-C6 -116° | 0.59
- 5: C3-C4-C5-C6 119° | 1.34

**N#C/C=C/[C@@H]1CN[C@H]2CCCCC[C@@H]2C1**

- 1: C3-C4-C5-C6 122°; C4 on C5 equatorial; C9 on C8 equatorial; C13 on C14 equatorial | 0.00
- 2: C3-C4-C5-C6 -121°; C4 on C5 equatorial; C9 on C8 equatorial; C13 on C14 equatorial | 0.14
- 3: C3-C4-C5-C6 122°; C4 on C5 equatorial; C9 on C8 equatorial; C13 on C14 equatorial | 0.43
- 4: C3-C4-C5-C6 -119°; C4 on C5 equatorial; C9 on C8 equatorial; C13 on C14 equatorial | 0.92
- 5: C3-C4-C5-C6 120°; C4 on C5 equatorial; C9 on C8 equatorial; C13 on C14 equatorial | 1.25

**N#C/C=C\[C@@H]1CN[C@@H]2CCCCC[C@H]2C1**

- 1: C3-C4-C5-C6 -122°; C4 on C5 axial; C9 on C8 equatorial; C13 on C14 equatorial | 0.00
- 2: C3-C4-C5-C6 135°; C4 on C5 axial; C9 on C8 equatorial; C13 on C14 equatorial | 0.89
- 3: C3-C4-C5-C6 -3°; C4 on C5 axial; C9 on C8 equatorial; C13 on C14 equatorial | 1.55
- 4: C3-C4-C5-C6 -123° | 3.39
- 5: C3-C4-C5-C6 -115° | 4.07

**N#C/C=C\[C@@H]1CN[C@H]2CCCCC[C@@H]2C1**

- 1: C3-C4-C5-C6 -123°; C4 on C5 equatorial; C9 on C8 equatorial; C13 on C14 equatorial | 0.00
- 2: C3-C4-C5-C6 -119°; C4 on C5 equatorial; C9 on C8 equatorial; C13 on C14 equatorial | 0.07
- 3: C3-C4-C5-C6 -119°; C4 on C5 equatorial; C9 on C8 equatorial; C13 on C14 equatorial | 1.76
- 4: C3-C4-C5-C6 4°; C4 on C5 equatorial; C9 on C8 equatorial; C13 on C14 equatorial | 2.17
- 5: C3-C4-C5-C6 65°; C4 on C5 equatorial; C9 on C8 equatorial; C13 on C14 equatorial | 2.28